Calculated geometry (isolated molecules, Å, at the energy minimum):

Cl[C@@H]1CCO1, C3H5ClO

Rotational constants (GHz): 9.289, 2.913, 2.615

10
Cl[C@@H]1CCO1 C3H5ClO
C 0.1620 -0.7472 0.2879
Cl -2.3654 0.4037 0.2042
H 0.6934 -1.5419 -0.2281
H 0.8022 1.1765 1.2019
O 0.0293 1.0941 -0.7525
H 1.9424 0.5841 -0.0415
C -0.8233 -0.0155 -0.6205
H -1.1136 -0.4448 -1.5731
C 0.9080 0.5923 0.2898
H -0.2349 -1.1013 1.2319

CS[C@@]1(/N=N/c2nncs2)NCSC[C@@]1(CO[Si](C)(C)C)C(C)=O, C13H23N5O2S3Si

Rotational constants (GHz): 0.202, 0.175, 0.124

47
CS[C@@]1(/N=N/c2nncs2)NCSC[C@@]1(CO[Si](C)(C)C)C(C)=O C13H23N5O2S3Si
H 1.3978 1.0383 3.2301
N 0.1101 -0.5911 3.2005
H 0.7212 2.5266 -2.7458
C -0.3771 -0.5857 1.8426
N -1.2671 5.0941 1.4050
Si 0.1788 0.1335 -2.9688
H 1.8209 -1.3872 -4.0259
H 2.0020 -3.0492 -0.6756
H 2.7997 -3.3967 0.8611
C 1.9245 -0.5424 0.8424
S -2.0424 -1.3559 1.8271
S 2.7598 -0.7692 2.4279
C 0.7383 -1.2614 -4.0701
C 0.5612 -1.2650 0.7934
C 1.4220 -0.0300 3.4255
C 1.8566 -3.4670 0.3176
N -0.6301 1.6844 2.1144
H 2.1314 1.6043 -3.2655
H 2.5847 -0.9305 0.0711
H 1.6937 -0.1859 4.4661
H -1.6730 5.4881 -0.6023
H 1.5783 -4.5148 0.2499
H -1.0980 -0.9767 -0.5659
N -0.9699 4.0121 2.1851
C -2.9430 -0.1565 2.8278
C -1.6715 0.3146 -3.0877
H 0.8636 2.0016 -4.4259
H 1.7881 0.5175 0.6381
H 0.0820 -2.1577 -1.1308
H 0.0624 -1.5496 3.5244
H -3.8485 -0.6670 3.1470
C -0.9238 2.9122 1.4956
C -0.0311 -1.1846 -0.6414
O 0.6132 -0.1894 -1.4055
H -2.0442 1.0624 -2.3867
H 0.4661 -1.0700 -5.1094
H -3.2087 0.7324 2.2617
N -0.6272 0.7505 1.2862
H -1.9616 0.6230 -4.0936
C 0.8101 -2.7413 1.1329
H -2.3473 0.1094 3.6968
C -1.4325 4.7609 0.1567
H 0.2768 -2.2079 -3.7827
H -2.1818 -0.6262 -2.8754
C 1.0537 1.7130 -3.3911
S -1.2400 3.0938 -0.1992
O 0.2221 -3.3140 2.0218